Computed isomers (gas phase, 298.15 K)

C5H7NO4 (±0.2 kcal/mol)

isomer	relative enthalpy (kcal/mol)
CC(=O)/C=C\OC[N+](=O)[O-]	2.1
CC(=O)/C=C/OC[N+](=O)[O-]	0.0

C10H15NO (±0.2 kcal/mol)

isomer	relative enthalpy (kcal/mol)
C#CC[C@H](C=C)OC/C=C\CN	1.3
C#CC[C@H](C=C)OC/C=C/CN	0.0

C15H18N6OS (±1 kcal/mol)

isomer	relative enthalpy (kcal/mol)
O=C(NC1CCCCC1)c1ccc(S)c(/C=C/n2cnnn2)n1	8.1
Nc1cnc2ncncc2c1C(=O)[C@H]1CC[C@@H]2CNS[C@@H]2NC1	0.0